Conformers of C#C[C@H]1CN[C@]2(S(=O)(=O)Nc3ccccc3NC)CCCC[C@H]2C1, calculated (isolated molecules, atoms numbered as in the SMILES, hydrogens last, ±0.004 eV):

| conformer | shape | energy above the lowest (eV) |
| --- | --- | --- |
| 1 | N5-C6-S7-O8 -165°; C6-S7-N10-C11 -72°; S7-N10-C11-C12 -65°; C15-C16-N17-C18 9°; C2 on C3 equatorial; S7 on C6 axial; C19 on C6 equatorial; C22 on C23 equatorial; N5 on C6 equatorial; S7 on C6 axial; C24 on C23 equatorial; hydrogen bond N17-H···N5 2.14 Å | 0.000 |
| 2 | N5-C6-S7-O8 -161°; C6-S7-N10-C11 91°; S7-N10-C11-C12 58°; C15-C16-N17-C18 18°; C2 on C3 equatorial; S7 on C6 axial; C19 on C6 equatorial; C22 on C23 equatorial; N5 on C6 equatorial; S7 on C6 axial; C24 on C23 equatorial | 0.025 |
| 3 | N5-C6-S7-O8 -159°; C6-S7-N10-C11 -51°; S7-N10-C11-C12 114°; C15-C16-N17-C18 -12°; C2 on C3 equatorial; S7 on C6 axial; C19 on C6 equatorial; C22 on C23 equatorial; N5 on C6 equatorial; S7 on C6 axial; C24 on C23 equatorial; hydrogen bond N17-H···O8 1.92 Å | 0.087 |
| 4 | N5-C6-S7-O8 -150°; C6-S7-N10-C11 -62°; S7-N10-C11-C12 -49°; C15-C16-N17-C18 12°; C2 on C3 equatorial; S7 on C6 axial; C19 on C6 equatorial; C22 on C23 equatorial; N5 on C6 equatorial; S7 on C6 axial; C24 on C23 equatorial | 0.157 |
| 5 | N5-C6-S7-O8 -170°; C6-S7-N10-C11 108°; S7-N10-C11-C12 -97°; C15-C16-N17-C18 11°; C2 on C3 equatorial; S7 on C6 axial; C19 on C6 equatorial; C22 on C23 equatorial; N5 on C6 equatorial; S7 on C6 axial; C24 on C23 equatorial | 0.169 |